Calculated positions (Å) and forces (eV/Å, ±0.009), distorted molecules. Atoms in the order of the SMILES, hydrogens last

## CC(=O)Cc1ccc(C(F)F)s1

Energy above the relaxed shape: 0.249 eV

atom x y z Fx Fy Fz
C1 1.546 2.452 -0.232 1.996 -2.167 0.907
C2 1.817 1.416 -1.308 -0.236 0.296 0.127
O3 2.923 1.156 -1.715 0.079 -0.008 0.036
C4 0.593 0.691 -1.858 0.801 -0.970 -0.600
C5 0.022 -0.217 -0.828 -1.179 -0.424 1.125
C6 0.529 -1.376 -0.272 1.149 0.676 -1.122
C7 -0.250 -1.938 0.736 -1.745 0.823 0.452
C8 -1.407 -1.190 0.960 0.379 -1.466 0.816
C9 -2.472 -1.526 1.988 0.641 0.801 -1.633
F10 -3.679 -1.639 1.386 -0.274 -0.325 -0.111
F11 -2.597 -0.527 2.859 -0.086 0.943 0.904
S12 -1.504 0.156 -0.051 0.517 0.388 -0.642
H13 1.060 1.943 0.613 0.106 0.184 -0.163
H14 2.517 2.859 0.097 -0.648 0.053 -0.186
H15 0.886 3.151 -0.601 -1.315 1.786 -0.707
H16 -0.147 1.389 -2.209 -0.313 0.359 -0.072
H17 0.931 0.077 -2.718 -0.155 0.450 0.410
H18 1.489 -1.754 -0.610 -0.168 -0.107 0.114
H19 -0.061 -2.834 1.286 0.283 -0.335 0.115
H20 -2.249 -2.405 2.542 0.168 -0.957 0.232

## CC(C)(C)CC(=N)OCC1CCC1

Energy above the relaxed shape: 2.725 eV

atom x y z Fx Fy Fz
C1 -2.555 0.336 2.526 0.088 2.730 2.712
C2 -1.203 -0.020 2.027 1.241 -0.471 2.155
C3 -1.451 -1.098 1.073 5.217 5.273 -6.108
C4 -0.357 -0.659 3.173 -0.539 1.331 1.653
C5 -0.530 1.243 1.483 4.020 -1.110 2.487
C6 0.928 0.972 0.903 -0.513 0.056 1.166
N7 2.058 1.052 1.544 -1.051 -1.561 -6.180
O8 0.793 0.590 -0.413 0.141 0.894 1.901
C9 2.018 0.267 -1.100 -0.972 0.677 2.209
C10 1.614 -0.119 -2.444 4.886 0.287 -2.369
C11 0.870 0.785 -3.415 -4.181 0.915 2.774
C12 0.144 -0.487 -3.933 4.987 0.911 -1.218
C13 0.688 -1.196 -2.776 -1.603 -4.045 3.322
H14 -3.113 0.804 1.748 -0.739 -0.014 -0.644
H15 -2.467 1.166 3.333 -0.147 -1.236 -1.043
H16 -3.078 -0.475 3.006 -0.242 -0.399 -0.142
H17 -1.910 -1.867 1.382 -3.924 -5.269 2.310
H18 -0.503 -1.447 0.607 -0.145 -0.100 0.633
H19 -1.820 -0.572 0.167 -0.921 -0.856 0.332
H20 -0.893 -1.528 3.596 0.099 0.391 -0.193
H21 -0.203 0.083 4.038 -0.272 -0.961 -1.131
H22 0.628 -1.008 2.897 0.169 0.045 -0.471
H23 -0.391 1.991 2.319 -0.276 -0.837 -0.774
H24 -1.013 1.697 0.721 -2.044 1.298 -2.386
H25 1.991 1.281 2.448 -0.794 1.167 4.041
H26 2.464 -0.481 -0.445 0.443 -0.375 -0.649
H27 2.637 1.155 -1.044 0.326 0.094 -0.321
H28 2.650 -0.331 -2.922 -1.380 0.040 0.308
H29 1.292 1.511 -4.062 0.642 0.379 -0.504
H30 0.022 1.291 -2.762 1.747 -0.345 -1.208
H31 0.665 -0.773 -4.812 0.201 -0.535 -1.124
H32 -0.827 -0.508 -4.068 -4.683 0.211 -0.716
H33 1.060 -2.274 -2.793 -0.324 1.397 -0.410
H34 -0.112 -1.225 -1.989 0.543 0.016 -0.409